Acidities (calculated, isolated molecules, 298.15 K, ±2 kJ/mol):

C=C(N)C=CO

ion formed	atom	deprotonation enthalpy (kJ/mol)
C=C(N)C=C[O-]	O	1441

O=C(O)CC(=O)C=CCCO

ion formed	atom	deprotonation enthalpy (kJ/mol)
O=C([O-])CC(=O)C=CCCO	O	1368
O=C(O)[CH-]C(=O)C=CCCO	C	1372
O=C(O)CC(=O)C=CCC[O-]	O	1498